One bond to hydrogen stretched or pressed, calculated positions (Å) and forces (eV/Å, ±0.009). Atoms in the order of the SMILES, hydrogens last

molecule,bond,relaxed length (Å),length (Å),"force on H, away from its neighbour (eV/Å)",energy above the relaxed shape (eV)
C=CC[C@H](C=O)CS,C2–H11,1.085,1.195,-2.707,0.163
FC(F)CCCl,C5–H10,1.086,1.411,-4.540,1.006
C[S@](=O)/C=C/C(=O)OCC#N,C1–H14,1.088,1.001,3.784,0.152
CC#CCc1cccc(SC)c1,C11–H23,1.087,1.001,3.732,0.149
CC(=O)C[C@H](c1ccccc1)[C@H]1CO1,C11–H25,1.083,0.996,3.815,0.151
CO/C(CCC(C)=O)=N/CCO,C4–H17,1.092,0.961,6.256,0.358

C=CC[C@H](C=O)CS

atom x y z Fx Fy Fz
C1 -1.544 2.182 0.308 -0.103 -0.049 -0.139
C2 -1.619 0.915 -0.099 -1.397 -0.540 -1.918
C3 -0.883 -0.217 0.546 -0.041 -0.075 -0.114
C4 0.146 -0.848 -0.404 -0.011 0.020 0.006
C5 0.689 -2.118 0.200 0.002 0.000 0.015
O6 1.857 -2.422 0.233 0.007 0.001 -0.005
C7 1.250 0.101 -0.850 0.004 0.004 -0.002
S8 2.202 0.861 0.494 -0.002 0.004 0.009
H9 -2.091 2.966 -0.194 0.006 0.012 0.005
H10 -0.931 2.459 1.155 0.016 -0.022 0.012
H11 -2.296 0.643 -1.045 1.541 0.617 2.138
H12 -0.372 0.138 1.441 -0.013 0.030 0.005
H13 -1.592 -0.992 0.851 0.006 0.013 -0.003
H14 -0.395 -1.175 -1.304 -0.009 0.004 0.001
H15 -0.076 -2.795 0.624 -0.010 -0.007 0.001
H16 1.939 -0.411 -1.516 0.003 -0.002 -0.007
H17 0.813 0.940 -1.388 -0.004 -0.007 -0.002
H18 2.843 -0.254 0.861 0.002 -0.002 -0.003

FC(F)CCCl

atom x y z Fx Fy Fz
F1 0.291 0.842 -1.758 0.004 -0.006 0.000
C2 -0.394 1.027 -0.595 -0.078 -0.015 -0.091
F3 -0.358 2.356 -0.318 0.014 -0.028 0.018
C4 0.277 0.264 0.513 0.165 -0.155 0.276
C5 0.302 -1.228 0.265 1.792 -1.874 2.863
Cl6 -1.348 -1.917 0.297 0.222 0.050 0.033
H7 -1.429 0.743 -0.771 0.008 0.011 0.006
H8 -0.236 0.485 1.448 0.006 0.012 -0.020
H9 1.302 0.631 0.587 -0.016 -0.003 -0.001
H10 1.035 -1.894 1.270 -2.266 2.180 -3.276
H11 0.723 -1.465 -0.707 0.151 -0.172 0.191

C[S@](=O)/C=C/C(=O)OCC#N

atom x y z Fx Fy Fz
C1 -2.390 -1.266 2.413 -2.334 -0.349 -2.733
S2 -2.555 0.325 1.587 -0.028 -0.028 -0.059
O3 -3.325 0.101 0.347 0.000 0.027 0.004
C4 -0.846 0.448 1.134 -0.025 0.005 -0.022
C5 -0.517 0.521 -0.154 -0.009 -0.014 0.015
C6 0.900 0.673 -0.536 0.004 0.007 -0.016
O7 1.831 0.791 0.216 0.014 0.004 0.011
O8 1.033 0.666 -1.885 -0.020 -0.007 0.006
C9 2.376 0.789 -2.341 0.015 0.013 0.033
C10 3.107 -0.475 -2.200 -0.030 0.052 -0.009
N11 3.684 -1.472 -2.117 0.030 -0.055 0.007
H12 -2.047 -1.998 1.684 -0.056 0.018 -0.031
H13 -3.379 -1.526 2.782 -0.011 0.003 -0.068
H14 -1.747 -1.181 3.175 2.434 0.330 2.878
H15 -0.115 0.526 1.930 0.016 0.002 0.010
H16 -1.274 0.454 -0.924 0.002 0.001 0.006
H17 2.898 1.566 -1.788 -0.004 -0.011 -0.009
H18 2.308 1.053 -3.391 0.001 0.004 -0.022

CC#CCc1cccc(SC)c1

atom x y z Fx Fy Fz
C1 0.311 1.604 4.658 -0.020 -0.034 -0.003
C2 0.541 1.727 3.221 0.017 0.010 -0.075
C3 0.742 1.826 2.035 -0.015 -0.006 0.087
C4 0.977 1.929 0.594 -0.003 -0.003 -0.009
C5 0.237 0.874 -0.197 0.028 -0.009 -0.003
C6 -1.157 0.796 -0.139 -0.015 -0.021 -0.025
C7 -1.825 -0.165 -0.880 0.015 0.004 0.020
C8 -1.125 -1.067 -1.681 0.008 0.020 0.008
C9 0.263 -0.999 -1.738 0.000 0.016 0.006
S10 1.273 -2.073 -2.698 0.045 0.014 0.018
C11 0.071 -3.171 -3.455 2.191 -1.829 2.131
C12 0.935 -0.021 -0.992 -0.033 -0.018 -0.011
H13 -0.344 2.396 5.015 -0.008 0.014 0.003
H14 -0.154 0.647 4.893 0.010 0.018 -0.008
H15 1.250 1.667 5.203 0.011 0.000 0.012
H16 2.046 1.848 0.395 0.000 -0.002 -0.005
H17 0.668 2.919 0.254 0.002 0.003 -0.006
H18 -1.706 1.483 0.491 -0.002 0.007 0.008
H19 -2.904 -0.223 -0.837 -0.005 -0.003 -0.002
H20 -1.670 -1.807 -2.246 -0.009 -0.009 -0.006
H21 0.648 -3.868 -4.056 0.049 -0.045 0.032
H22 -0.483 -3.726 -2.702 0.047 -0.042 0.031
H23 -0.557 -2.668 -4.050 -2.324 1.910 -2.209
H24 2.016 0.029 -1.036 0.012 0.004 0.002

CC(=O)C[C@H](c1ccccc1)[C@H]1CO1

atom x y z Fx Fy Fz
C1 0.923 -2.133 2.817 0.005 -0.004 -0.003
C2 1.203 -1.447 1.506 -0.009 -0.011 0.013
O3 2.204 -0.790 1.326 0.007 0.004 -0.001
C4 0.167 -1.638 0.418 -0.049 0.031 0.018
C5 0.286 -0.612 -0.705 0.040 -0.002 0.016
C6 -0.127 0.772 -0.260 0.014 0.084 0.001
C7 0.797 1.814 -0.237 0.058 -0.022 -0.020
C8 0.419 3.092 0.161 -0.060 -0.003 0.018
C9 -0.894 3.344 0.544 -0.004 0.032 0.017
C10 -1.824 2.310 0.530 0.083 0.070 -0.007
C11 -1.442 1.035 0.133 2.482 2.646 0.001
C12 -0.519 -1.055 -1.899 0.013 -0.006 -0.039
C13 0.008 -0.926 -3.254 -0.029 -0.020 0.026
O14 -0.012 -2.198 -2.590 -0.004 0.030 0.007
H15 0.113 -1.605 3.323 -0.003 0.000 -0.003
H16 1.809 -2.120 3.443 -0.001 0.001 -0.002
H17 0.588 -3.158 2.653 0.004 0.010 -0.002
H18 -0.831 -1.629 0.866 0.024 -0.001 -0.014
H19 0.313 -2.644 0.012 0.008 -0.027 -0.013
H20 1.335 -0.579 -1.006 -0.020 -0.001 0.006
H21 1.823 1.615 -0.515 -0.010 0.004 0.002
H22 1.149 3.888 0.179 0.018 0.011 -0.004
H23 -1.189 4.337 0.855 0.010 -0.017 -0.009
H24 -2.847 2.496 0.829 -0.004 -0.005 -0.002
H25 -2.118 0.303 0.132 -2.587 -2.804 -0.009
H26 -1.598 -1.065 -1.775 0.000 -0.005 0.003
H27 0.994 -0.502 -3.390 0.009 0.004 -0.002
H28 -0.671 -0.842 -4.092 0.001 0.001 -0.001

CO/C(CCC(C)=O)=N/CCO

atom x y z Fx Fy Fz
C1 -1.837 0.200 2.153 -0.018 0.007 -0.029
O2 -1.558 -0.254 0.831 -0.007 0.009 -0.004
C3 -0.860 0.608 0.053 0.075 -0.018 0.077
C4 -0.611 0.003 -1.308 4.579 -1.374 3.541
C5 -0.466 -1.511 -1.254 0.114 0.013 0.072
C6 0.581 -1.979 -0.270 -0.018 -0.032 -0.028
C7 0.556 -3.439 0.086 -0.015 0.014 -0.001
O8 1.397 -1.223 0.215 0.003 0.010 0.000
N9 -0.529 1.742 0.503 -0.024 -0.018 0.013
C10 0.219 2.671 -0.324 0.035 0.017 0.015
C11 1.711 2.567 -0.052 -0.017 -0.013 0.031
O12 2.288 1.401 -0.600 0.012 0.010 0.004
H13 -2.414 -0.593 2.616 -0.003 -0.008 0.007
H14 -2.403 1.128 2.128 -0.002 -0.002 0.005
H15 -0.911 0.372 2.696 0.024 0.009 0.014
H16 0.285 0.450 -1.729 0.076 -0.035 0.073
H17 -1.349 0.227 -1.882 -4.806 1.438 -3.738
H18 -1.410 -1.993 -1.002 -0.017 -0.008 0.008
H19 -0.175 -1.893 -2.236 0.001 -0.008 -0.010
H20 0.461 -4.053 -0.810 -0.002 -0.001 -0.002
H21 -0.323 -3.629 0.704 0.002 -0.003 -0.002
H22 1.452 -3.705 0.636 0.017 -0.012 0.012
H23 -0.109 3.677 -0.057 -0.004 0.003 -0.004
H24 0.044 2.538 -1.395 0.000 0.002 -0.016
H25 2.217 3.408 -0.525 0.005 0.013 -0.008
H26 1.883 2.626 1.027 -0.001 0.001 -0.028
H27 1.962 0.625 -0.128 -0.009 -0.012 -0.002